**Conformers (calculated, isolated molecules, atoms numbered as in the SMILES, hydrogens last, from a machine-learned potential, ±0.1 kcal/mol)**

**CO[C@@H]1CCC(=O)[C@@H](C)C1**

conformer,shape,ΔE (kcal/mol)
1,C1-O2-C3-C4 -170°,0.00
2,C1-O2-C3-C4 -71°,0.01
3,C1-O2-C3-C4 -163°,2.75
4,C1-O2-C3-C4 -158°,3.52
5,C1-O2-C3-C4 63°,4.85

**Fc1ccc(-c2cccnc2OC(F)(F)F)cc1**

conformer,shape,ΔE (kcal/mol)
1,C4-C5-C6-C7 44°; N10-C11-O12-C13 -1°; C11-O12-C13-F14 -61°,0.00
2,C4-C5-C6-C7 -45°; N10-C11-O12-C13 80°; C11-O12-C13-F14 -68°,1.51

**CO[C@@](O)(CP(C)C)[Si](C)(C)C**

conformer,shape,ΔE (kcal/mol)
1,C1-O2-C3-O4 61°; O2-C3-O4-H16 68°; O2-C3-C5-P6 -60°; C3-C5-P6-C7 94°; O2-C3-Si9-C10 -45°,0.00
2,C1-O2-C3-O4 59°; O2-C3-O4-H16 68°; O2-C3-C5-P6 63°; C3-C5-P6-C7 -87°; O2-C3-Si9-C10 -154°,1.70
3,C1-O2-C3-O4 -64°; O2-C3-O4-H16 -59°; O2-C3-C5-P6 170°; C3-C5-P6-C7 -178°; O2-C3-Si9-C10 -77°,2.53
4,C1-O2-C3-O4 169°; O2-C3-O4-H16 64°; O2-C3-C5-P6 -58°; C3-C5-P6-C7 -165°; O2-C3-Si9-C10 42°,3.94

**CC(=O)C[C@@H](C)C(=O)NCN(C)C**

conformer,shape,ΔE (kcal/mol)
1,C1-C2-C4-C5 167°; C2-C4-C5-C6 178°; C4-C5-C7-O8 -38°; C5-C7-N9-C10 -177°; C7-N9-C10-N11 111°,0.00
2,C1-C2-C4-C5 172°; C2-C4-C5-C6 -54°; C4-C5-C7-O8 105°; C5-C7-N9-C10 177°; C7-N9-C10-N11 -96°; hydrogen bond N9-H···O3 2.01 Å,1.94
3,C1-C2-C4-C5 168°; C2-C4-C5-C6 177°; C4-C5-C7-O8 -47°; C5-C7-N9-C10 -15°; C7-N9-C10-N11 78°,2.04
4,C1-C2-C4-C5 -175°; C2-C4-C5-C6 -70°; C4-C5-C7-O8 45°; C5-C7-N9-C10 176°; C7-N9-C10-N11 102°,2.10
5,C1-C2-C4-C5 -167°; C2-C4-C5-C6 71°; C4-C5-C7-O8 -55°; C5-C7-N9-C10 174°; C7-N9-C10-N11 -107°,2.23

**C=C[C@@H](Cc1ccccc1)C[C@H](C)C=C**

conformer,shape,ΔE (kcal/mol)
1,C1-C2-C3-C4 120°; C2-C3-C4-C5 -171°; C3-C4-C5-C6 -104°; C2-C3-C11-C12 70°; C3-C11-C12-C13 -165°,0.00
2,C1-C2-C3-C4 114°; C2-C3-C4-C5 -173°; C3-C4-C5-C6 73°; C2-C3-C11-C12 59°; C3-C11-C12-C13 -175°,0.70
3,C1-C2-C3-C4 115°; C2-C3-C4-C5 -64°; C3-C4-C5-C6 -75°; C2-C3-C11-C12 65°; C3-C11-C12-C13 -167°,0.98
4,C1-C2-C3-C4 115°; C2-C3-C4-C5 -64°; C3-C4-C5-C6 -80°; C2-C3-C11-C12 178°; C3-C11-C12-C13 -57°,1.44
5,C1-C2-C3-C4 113°; C2-C3-C4-C5 60°; C3-C4-C5-C6 -91°; C2-C3-C11-C12 174°; C3-C11-C12-C13 -60°,1.74

**CC(=O)O[C@@H]1CC[C@H](C2CC2)C1=O**

conformer,shape,ΔE (kcal/mol)
1,C1-C2-O4-C5 177°; C2-O4-C5-C6 71°; C7-C8-C9-C10 88°,0.00
2,C1-C2-O4-C5 -174°; C2-O4-C5-C6 -154°; C7-C8-C9-C10 162°,0.62
3,C1-C2-O4-C5 -179°; C2-O4-C5-C6 -85°; C7-C8-C9-C10 -89°,0.63
4,C1-C2-O4-C5 -175°; C2-O4-C5-C6 -150°; C7-C8-C9-C10 -88°,0.67
5,C1-C2-O4-C5 177°; C2-O4-C5-C6 70°; C7-C8-C9-C10 52°,1.11